## Dissociation curves (computed, gas phase, molecules kept rigid in the shapes that they have in contact, zero with the same shapes far apart, from a machine-learned potential, ±0.1 kcal/mol)

### CP and FF, P···F

{"distance_angstrom": 3.03, "interaction_energy_kcal_per_mol": -0.3}
{"distance_angstrom": 3.23, "interaction_energy_kcal_per_mol": -0.8}
{"distance_angstrom": 3.43, "interaction_energy_kcal_per_mol": -0.9}
{"distance_angstrom": 3.63, "interaction_energy_kcal_per_mol": -0.8}
{"distance_angstrom": 3.83, "interaction_energy_kcal_per_mol": -0.7}
{"distance_angstrom": 4.13, "interaction_energy_kcal_per_mol": -0.5}
{"distance_angstrom": 4.43, "interaction_energy_kcal_per_mol": -0.3}
{"distance_angstrom": 4.93, "interaction_energy_kcal_per_mol": -0.2}
{"distance_angstrom": 5.43, "interaction_energy_kcal_per_mol": -0.1}
{"distance_angstrom": 6.43, "interaction_energy_kcal_per_mol": 0.0}
{"distance_angstrom": 7.43, "interaction_energy_kcal_per_mol": 0.0}
{"distance_angstrom": 9.43, "interaction_energy_kcal_per_mol": 0.0}

### CC(=O)[O-] and CS(C)(=O)=O, O···C

{"distance_angstrom": 2.75, "interaction_energy_kcal_per_mol": -21.7}
{"distance_angstrom": 2.95, "interaction_energy_kcal_per_mol": -24.8}
{"distance_angstrom": 3.15, "interaction_energy_kcal_per_mol": -25.6}
{"distance_angstrom": 3.35, "interaction_energy_kcal_per_mol": -25.1}
{"distance_angstrom": 3.55, "interaction_energy_kcal_per_mol": -23.9}
{"distance_angstrom": 3.85, "interaction_energy_kcal_per_mol": -21.7}
{"distance_angstrom": 4.15, "interaction_energy_kcal_per_mol": -19.3}
{"distance_angstrom": 4.65, "interaction_energy_kcal_per_mol": -15.7}
{"distance_angstrom": 5.15, "interaction_energy_kcal_per_mol": -12.8}
{"distance_angstrom": 6.15, "interaction_energy_kcal_per_mol": -8.8}
{"distance_angstrom": 7.15, "interaction_energy_kcal_per_mol": -6.2}
{"distance_angstrom": 9.15, "interaction_energy_kcal_per_mol": -3.5}

### C=CN(C)CO and ClC(Cl)Cl, C···Cl

{"distance_angstrom": 3.22, "interaction_energy_kcal_per_mol": -2.5}
{"distance_angstrom": 3.42, "interaction_energy_kcal_per_mol": -5.1}
{"distance_angstrom": 3.62, "interaction_energy_kcal_per_mol": -5.7}
{"distance_angstrom": 3.82, "interaction_energy_kcal_per_mol": -5.4}
{"distance_angstrom": 4.02, "interaction_energy_kcal_per_mol": -4.7}
{"distance_angstrom": 4.32, "interaction_energy_kcal_per_mol": -3.6}
{"distance_angstrom": 4.62, "interaction_energy_kcal_per_mol": -2.7}
{"distance_angstrom": 5.12, "interaction_energy_kcal_per_mol": -1.6}
{"distance_angstrom": 5.62, "interaction_energy_kcal_per_mol": -0.9}
{"distance_angstrom": 6.62, "interaction_energy_kcal_per_mol": -0.4}
{"distance_angstrom": 7.62, "interaction_energy_kcal_per_mol": -0.2}
{"distance_angstrom": 9.62, "interaction_energy_kcal_per_mol": 0.0}

### C#CC1C=C1 and Clc1ccccc1, C···Cl

{"distance_angstrom": 3.42, "interaction_energy_kcal_per_mol": -2.1}
{"distance_angstrom": 3.62, "interaction_energy_kcal_per_mol": -3.7}
{"distance_angstrom": 3.82, "interaction_energy_kcal_per_mol": -4.0}
{"distance_angstrom": 4.02, "interaction_energy_kcal_per_mol": -3.8}
{"distance_angstrom": 4.22, "interaction_energy_kcal_per_mol": -3.4}
{"distance_angstrom": 4.52, "interaction_energy_kcal_per_mol": -2.7}
{"distance_angstrom": 4.82, "interaction_energy_kcal_per_mol": -2.0}
{"distance_angstrom": 5.32, "interaction_energy_kcal_per_mol": -1.3}
{"distance_angstrom": 5.82, "interaction_energy_kcal_per_mol": -0.8}
{"distance_angstrom": 6.82, "interaction_energy_kcal_per_mol": -0.4}
{"distance_angstrom": 7.82, "interaction_energy_kcal_per_mol": -0.2}
{"distance_angstrom": 9.82, "interaction_energy_kcal_per_mol": -0.1}

### C=CCOC=O and COC, C···O

{"distance_angstrom": 2.62, "interaction_energy_kcal_per_mol": -1.6}
{"distance_angstrom": 2.82, "interaction_energy_kcal_per_mol": -3.7}
{"distance_angstrom": 3.02, "interaction_energy_kcal_per_mol": -4.2}
{"distance_angstrom": 3.22, "interaction_energy_kcal_per_mol": -3.9}
{"distance_angstrom": 3.42, "interaction_energy_kcal_per_mol": -3.4}
{"distance_angstrom": 3.72, "interaction_energy_kcal_per_mol": -2.6}
{"distance_angstrom": 4.02, "interaction_energy_kcal_per_mol": -2.0}
{"distance_angstrom": 4.52, "interaction_energy_kcal_per_mol": -1.2}
{"distance_angstrom": 5.02, "interaction_energy_kcal_per_mol": -0.8}
{"distance_angstrom": 6.02, "interaction_energy_kcal_per_mol": -0.4}
{"distance_angstrom": 7.02, "interaction_energy_kcal_per_mol": -0.2}
{"distance_angstrom": 9.02, "interaction_energy_kcal_per_mol": -0.1}

### N=C(O)CCO and C, H···C

{"distance_angstrom": 2.07, "interaction_energy_kcal_per_mol": -0.5}
{"distance_angstrom": 2.27, "interaction_energy_kcal_per_mol": -1.5}
{"distance_angstrom": 2.47, "interaction_energy_kcal_per_mol": -1.7}
{"distance_angstrom": 2.67, "interaction_energy_kcal_per_mol": -1.6}
{"distance_angstrom": 2.87, "interaction_energy_kcal_per_mol": -1.4}
{"distance_angstrom": 3.17, "interaction_energy_kcal_per_mol": -1.0}
{"distance_angstrom": 3.47, "interaction_energy_kcal_per_mol": -0.7}
{"distance_angstrom": 3.97, "interaction_energy_kcal_per_mol": -0.4}
{"distance_angstrom": 4.47, "interaction_energy_kcal_per_mol": -0.2}
{"distance_angstrom": 5.47, "interaction_energy_kcal_per_mol": -0.1}
{"distance_angstrom": 6.47, "interaction_energy_kcal_per_mol": 0.0}
{"distance_angstrom": 8.47, "interaction_energy_kcal_per_mol": 0.0}